Electron affinities of radicals (calculated, isolated molecules, 298.15 K, ±0.5 kcal/mol)

radical: anion; electron affinity (kcal/mol)
CN(C)C1CCCC1[NH]: CN(C)C1CCCC1[NH-]; 21.8
CN(C)C1CCC[C]1C#N: CN(C)C1CCC[C-]1C#N; 33.5
CN(C)C1CCC[C]1C=O: CN(C)C1CCC[C-]1C=O; 41.2
CCC1CCC[C]1S(C)(=O)=O: CCC1CCC[C-]1S(C)(=O)=O; 41.8
CCC1CCCC1[O]: CCC1CCCC1[O-]; 45.4
CCC1CCCC1[S]: CCC1CCCC1[S-]; 49.8
[CH2]S(=O)(=O)C1CCCC1CC: [CH2-]S(=O)(=O)C1CCCC1CC; 52.7